## Calculated electron affinities of radicals (isolated molecules, 298.15 K, machine-learned potential, ±0.5 kcal/mol)

radical: anion | electron affinity (kcal/mol)
N#C[C](Br)C[N+](=O)[O-]: N#C[C-](Br)C[N+](=O)[O-] | 64.1